Computed electron affinities of radicals (gas phase, 298.15 K, from a machine-learned potential, ±3 kJ/mol)

radical                             anion                                electron affinity (kJ/mol)
C=CCOCCC1(S)c2cnnnc2C(N(C)C)C1[N]C  C=CCOCCC1(S)c2cnnnc2C(N(C)C)C1[N-]C  152.8
C=CCOC1=N[N]N=C1                    C=CCOc1cn[n-]n1                      288.4
C=CCOCCC1([S])c2cnnnc2C(N(C)C)C1NC  C=CCOCCC1([S-])c2cnnnc2C(N(C)C)C1NC  294.5